A distorted molecule: calculated positions (Å) and forces (eV/Å, ±0.009); atoms in the order of the SMILES, hydrogens last

# COC/C(=N/CB(O)O)OC

Energy above the relaxed shape: 4.066 eV

23
positions, forces
C -2.856 -0.491 -0.131 0.871 -2.544 -0.646
O -2.102 -1.192 0.951 -4.121 -1.205 -2.084
C -1.143 -0.454 1.541 2.595 -1.128 -2.308
C 0.013 -0.389 0.529 1.091 9.359 -0.391
N 0.457 0.947 0.016 -4.197 -5.693 3.783
C 1.566 0.961 -0.866 -5.308 2.309 -5.197
B 1.805 2.482 -1.189 1.507 3.766 1.570
O 1.031 3.472 -0.429 3.946 -0.528 -4.119
O 2.946 2.988 -1.953 -1.672 -3.845 0.478
O 0.581 -1.394 0.056 2.481 -3.300 -1.673
C 0.471 -2.642 0.694 -4.423 2.347 6.587
H -2.174 -0.475 -1.012 -0.380 0.682 0.613
H -3.699 -1.169 -0.502 1.013 0.909 1.189
H -3.206 0.482 0.183 0.039 0.155 0.074
H -1.446 0.505 1.603 -0.748 3.353 1.124
H -0.914 -0.963 2.440 0.577 -0.007 1.056
H 1.242 0.487 -1.934 0.781 0.604 2.022
H 2.250 0.406 -0.482 5.096 -3.292 1.876
H 0.440 2.975 0.058 -2.111 -1.786 1.724
H 3.359 2.103 -2.285 -0.809 2.621 0.668
H 0.994 -3.345 0.242 2.180 -2.891 -2.465
H -0.681 -2.843 0.827 2.361 -0.194 -0.546
H 0.867 -2.628 1.904 -0.768 0.306 -3.335